Relaxed molecules, calculated positions (Å). Atoms in the order of the SMILES, hydrogens last

atom x y z
C1 -2.537 3.257 0.160
C2 -1.544 2.717 0.864
C3 -0.225 2.301 0.292
C4 0.066 0.808 0.460
C5 1.482 0.479 -0.002
C6 1.803 -1.004 0.149
C7 0.785 -1.852 -0.609
C8 1.091 -3.321 -0.468
F9 0.239 -4.079 -1.174
F10 1.019 -3.737 0.805
F11 2.324 -3.617 -0.904
C12 -0.638 -1.540 -0.148
C13 -0.939 -0.054 -0.299
H14 -2.434 3.435 -0.904
H15 -3.471 3.541 0.622
H16 -1.682 2.552 1.928
H17 0.573 2.866 0.782
H18 -0.193 2.557 -0.771
H19 -0.010 0.561 1.526
H20 1.584 0.769 -1.053
H21 2.206 1.072 0.561
H22 1.773 -1.277 1.207
H23 2.809 -1.213 -0.211
H24 0.868 -1.640 -1.679
H25 -0.741 -1.829 0.901
H26 -1.354 -2.132 -0.718
H27 -1.951 0.157 0.042
H28 -0.901 0.221 -1.359

Bonds of each atom but hydrogen, with their lengths:
C1: C2 1.332, H14 1.084, H15 1.080
C2: C1 1.332, C3 1.497, H16 1.086
C3: C2 1.497, C4 1.530, H17 1.094, H18 1.094
C4: C3 1.530, C5 1.525, C13 1.526, H19 1.097
C5: C4 1.525, C6 1.525, H20 1.095, H21 1.092
C6: C5 1.525, C7 1.526, H22 1.093, H23 1.089
C7: C6 1.526, C8 1.507, C12 1.528, H24 1.094
C8: C7 1.507, F9 1.341, F10 1.341, F11 1.341
F9: C8 1.341
F10: C8 1.341
F11: C8 1.341
C12: C7 1.528, C13 1.524, H25 1.093, H26 1.090
C13: C4 1.526, C12 1.524, H27 1.089, H28 1.096

Double bond: C1=C2

SMILES: C=CC[C@@H]1CC[C@@H](C(F)(F)F)CC1

---

atom x y z
C1 -2.189 -2.688 -1.838
O2 -1.992 -1.376 -1.297
C3 -0.967 -1.273 -0.443
O4 -0.257 -2.189 -0.120
C5 -0.830 0.159 0.029
O6 0.097 0.277 1.087
C7 1.433 0.181 0.695
S8 2.139 1.778 0.164
C9 1.756 2.667 1.673
O10 1.234 2.318 -0.886
H11 -2.411 -3.393 -1.041
H12 -1.297 -3.015 -2.366
H13 -3.027 -2.600 -2.518
H14 -1.792 0.494 0.411
H15 -0.560 0.795 -0.816
H16 2.022 -0.163 1.545
H17 1.576 -0.504 -0.142
H18 2.342 2.254 2.492
H19 2.032 3.703 1.499
H20 0.689 2.578 1.868

Bonds of each atom but hydrogen, with their lengths:
C1: O2 1.433, H11 1.087, H12 1.087, H13 1.083
O2: C1 1.433, C3 1.338
C3: O2 1.338, O4 1.203, C5 1.514
O4: C3 1.203
C5: C3 1.514, O6 1.412, H14 1.088, H15 1.092
O6: C5 1.412, C7 1.396
C7: O6 1.396, S8 1.825, H16 1.090, H17 1.091
S8: C7 1.825, C9 1.793, O10 1.488
C9: S8 1.793, H18 1.088, H19 1.086, H20 1.088
O10: S8 1.488

Double bonds: C3=O4, S8=O10

SMILES: COC(=O)COC[S@](C)=O

---

atom x y z
C1 -2.478 -1.389 -0.450
S2 -0.735 -1.652 -0.395
O3 -0.187 -1.318 -1.677
O4 -0.487 -2.933 0.185
C5 -0.121 -0.414 0.777
C6 -0.901 -0.519 2.005
N7 -1.574 -0.569 2.944
C8 -0.122 1.026 0.239
C9 0.994 1.325 -0.749
C10 2.353 1.272 -0.110
O11 2.575 0.963 1.035
O12 3.323 1.609 -0.975
H13 -2.689 -0.380 -0.791
H14 -2.903 -1.582 0.531
H15 -2.843 -2.113 -1.176
H16 0.899 -0.748 0.982
H17 -0.027 1.687 1.101
H18 -1.085 1.241 -0.223
H19 0.984 0.633 -1.589
H20 0.865 2.324 -1.166
H21 4.158 1.539 -0.495

Bonds of each atom but hydrogen, with their lengths:
C1: S2 1.764, H13 1.086, H14 1.086, H15 1.088
S2: C1 1.764, O3 1.434, O4 1.428, C5 1.812
O3: S2 1.434
O4: S2 1.428
C5: S2 1.812, C6 1.459, C8 1.537, H16 1.093
C6: C5 1.459, N7 1.156
N7: C6 1.156
C8: C5 1.537, C9 1.520, H17 1.090, H18 1.090
C9: C8 1.520, C10 1.503, H19 1.088, H20 1.090
C10: C9 1.503, O11 1.207, O12 1.343
O11: C10 1.207
O12: C10 1.343, H21 0.966

Double bonds: S2=O3, S2=O4, C10=O11
Triple bond: C6#N7

SMILES: CS(=O)(=O)[C@H](C#N)CCC(=O)O